Calculated dissociation curves (gas phase, molecules kept rigid in the shapes that they have in contact, zero with the same shapes far apart, ±0.4 kJ/mol)

O=C(O)CCCl and formaldehyde, C=O, O···C:

| distance (Å) | interaction energy (kJ/mol) |
| --- | --- |
| 2.52 | -8 |
| 2.72 | -15 |
| 2.92 | -17 |
| 3.12 | -16 |
| 3.32 | -14 |
| 3.62 | -11 |
| 3.92 | -8 |
| 4.42 | -5 |
| 4.92 | -3 |
| 5.92 | -1 |
| 6.92 | -1 |
| 8.92 | 0 |

C[SiH2]F and methylamine, CN, Si···N:

| distance (Å) | interaction energy (kJ/mol) |
| --- | --- |
| 2.02 | -18 |
| 2.22 | -41 |
| 2.42 | -46 |
| 2.62 | -43 |
| 2.82 | -38 |
| 3.12 | -29 |
| 3.42 | -22 |
| 3.92 | -13 |
| 4.42 | -8 |
| 5.42 | -3 |
| 6.42 | -1 |
| 8.42 | -1 |

CC(C)C(Cl)Cl and phenol, Oc1ccccc1, Cl···O:

| distance (Å) | interaction energy (kJ/mol) |
| --- | --- |
| 2.93 | -14 |
| 3.13 | -24 |
| 3.33 | -27 |
| 3.53 | -25 |
| 3.73 | -22 |
| 4.03 | -18 |
| 4.33 | -13 |
| 4.83 | -8 |
| 5.33 | -5 |
| 6.33 | -2 |
| 7.33 | -1 |
| 9.33 | 0 |